# Acidities, calculated (isolated molecules, 298.15 K, from a machine-learned potential, ±2 kJ/mol)

## C#CC(C)(O)C#N

ion formed,atom,deprotonation enthalpy (kJ/mol)
C#CC(C)([O-])C#N,O,1463.1
[C-]#CC(C)(O)C#N,C,1504.1

## C#CCC(C)(O)C#N

ion formed,atom,deprotonation enthalpy (kJ/mol)
C#CCC(C)([O-])C#N,O,1471.1
[C-]#CCC(C)(O)C#N,C,1512.4

## C#CCC(O)(C#N)C1CO1

ion formed,atom,deprotonation enthalpy (kJ/mol)
C#CCC([O-])(C#N)C1CO1,O,1449.1
[C-]#CCC(O)(C#N)C1CO1,C,1501.7

## C#CCC(O)(C#N)CC1CCC1

ion formed,atom,deprotonation enthalpy (kJ/mol)
C#CCC([O-])(C#N)CC1CCC1,O,1462.6
[C-]#CCC(O)(C#N)CC1CCC1,C,1511.2

## C#CCC(O)(C#N)COC(C)=O

ion formed,atom,deprotonation enthalpy (kJ/mol)
C#CCC([O-])(C#N)COC(C)=O,O,1450.3
C#CCC(O)(C#N)COC([CH2-])=O,C,1461.0
[C-]#CCC(O)(C#N)COC(C)=O,C,1502.5